Calculated reaction energies (gas phase, 298.15 K, from a machine-learned potential, ±3 kJ/mol)

{"reaction": "CC=Cc1cccc(C(C)C)c1 + methane (C) → ethane (CC) + CC=Cc1cccc(CC)c1", "type": "exchange of groups with methane", "heat_of_reaction_kj_per_mol": 16, "delta_g_kj_per_mol": 11}
{"reaction": "CC=Cc1cccc(C(C)C)c1 + bromine (BrBr) → CC(C)c1cccc(C(Br)C(C)Br)c1", "type": "addition of bromine to the C=C bond", "heat_of_reaction_kj_per_mol": -111, "delta_g_kj_per_mol": -58}
{"reaction": "CC=Cc1cccc(C(C)C)c1 + nitric acid (O[N+](=O)[O-]) → CC=Cc1cc(C(C)C)ccc1[N+](=O)[O-] + water (O)", "type": "nitration of the aromatic ring with nitric acid", "heat_of_reaction_kj_per_mol": -117, "delta_g_kj_per_mol": -110}
{"reaction": "CC=Cc1cccc(C(C)C)c1 + water (O) → CC(O)Cc1cccc(C(C)C)c1", "type": "addition of water to the C=C bond", "heat_of_reaction_kj_per_mol": -41, "delta_g_kj_per_mol": 9}
{"reaction": "CC=Cc1cccc(C(C)C)c1 + hydrogen bromide (Br) → CCC(Br)c1cccc(C(C)C)c1", "type": "addition of hydrogen bromide to the C=C bond", "heat_of_reaction_kj_per_mol": -61, "delta_g_kj_per_mol": -14}
{"reaction": "CC=Cc1cccc(C(C)C)c1 + chlorine (ClCl) → CC=Cc1cccc(C(C)(C)Cl)c1 + hydrogen chloride (Cl)", "type": "chlorination of a saturated carbon", "heat_of_reaction_kj_per_mol": -131, "delta_g_kj_per_mol": -125}
{"reaction": "CC=Cc1cccc(C(C)C)c1 + methane (C) → C=Cc1cccc(C(C)C)c1 + ethane (CC)", "type": "exchange of groups with methane", "heat_of_reaction_kj_per_mol": 22, "delta_g_kj_per_mol": 19}
{"reaction": "CC=Cc1cccc(C(C)C)c1 + hydrogen bromide (Br) → CC(Br)Cc1cccc(C(C)C)c1", "type": "addition of hydrogen bromide to the C=C bond", "heat_of_reaction_kj_per_mol": -66, "delta_g_kj_per_mol": -18}
{"reaction": "CCc1ccc(C(F)(F)F)cc1 + methane (C) → ethane (CC) + Cc1ccc(C(F)(F)F)cc1", "type": "exchange of groups with methane", "heat_of_reaction_kj_per_mol": 11, "delta_g_kj_per_mol": 6}
{"reaction": "CCc1ccc(C(F)(F)F)cc1 + methane (C) → CCc1ccc(C)cc1 + fluoroform (FC(F)F)", "type": "exchange of groups with methane", "heat_of_reaction_kj_per_mol": 25, "delta_g_kj_per_mol": 15}
{"reaction": "CCc1ccc(C(F)(F)F)cc1 + chlorine (ClCl) → FC(F)(F)c1ccc(CCCl)cc1 + hydrogen chloride (Cl)", "type": "chlorination of a saturated carbon", "heat_of_reaction_kj_per_mol": -118, "delta_g_kj_per_mol": -116}
{"reaction": "CCc1ccc(C(F)(F)F)cc1 + nitric acid (O[N+](=O)[O-]) → CCc1ccc(C(F)(F)F)cc1[N+](=O)[O-] + water (O)", "type": "nitration of the aromatic ring with nitric acid", "heat_of_reaction_kj_per_mol": -111, "delta_g_kj_per_mol": -103}
{"reaction": "CCc1ccc(C(F)(F)F)cc1 + chlorine (ClCl) → CCc1ccc(C(F)(F)F)cc1Cl + hydrogen chloride (Cl)", "type": "chlorination of the aromatic ring", "heat_of_reaction_kj_per_mol": -122, "delta_g_kj_per_mol": -118}
{"reaction": "CCc1ccc(C(F)(F)F)cc1 + chlorine (ClCl) → CC(Cl)c1ccc(C(F)(F)F)cc1 + hydrogen chloride (Cl)", "type": "chlorination of a saturated carbon", "heat_of_reaction_kj_per_mol": -123, "delta_g_kj_per_mol": -119}
{"reaction": "CCc1ccc(C(F)(F)F)cc1 + chlorine (ClCl) → CCc1ccc(C(F)(F)F)c(Cl)c1 + hydrogen chloride (Cl)", "type": "chlorination of the aromatic ring", "heat_of_reaction_kj_per_mol": -110, "delta_g_kj_per_mol": -107}
{"reaction": "CCc1ccc(C(F)(F)F)cc1 + nitric acid (O[N+](=O)[O-]) → CCc1ccc(C(F)(F)F)c([N+](=O)[O-])c1 + water (O)", "type": "nitration of the aromatic ring with nitric acid", "heat_of_reaction_kj_per_mol": -94, "delta_g_kj_per_mol": -87}
{"reaction": "O=CN1CCC(O)CC1 → O=CN1CC=CCC1 + water (O)", "type": "loss of water", "heat_of_reaction_kj_per_mol": 46, "delta_g_kj_per_mol": -3}
{"reaction": "O=CN1CCC(O)CC1 + chlorine (ClCl) → O=CN1CCC(O)C(Cl)C1 + hydrogen chloride (Cl)", "type": "chlorination of a saturated carbon", "heat_of_reaction_kj_per_mol": -134, "delta_g_kj_per_mol": -131}
{"reaction": "O=CN1CCC(O)CC1 + hydrogen peroxide (OO) → O=C(O)N1CCC(O)CC1 + water (O)", "type": "oxidation of the C(=O)-H group with hydrogen peroxide", "heat_of_reaction_kj_per_mol": -343, "delta_g_kj_per_mol": -337}
{"reaction": "O=CN1CCC(O)CC1 → O=CN1CCC(=O)CC1 + hydrogen ([H][H])", "type": "loss of hydrogen from the alcohol", "heat_of_reaction_kj_per_mol": 67, "delta_g_kj_per_mol": 29}
{"reaction": "O=CN1CCC(O)CC1 + chlorine (ClCl) → O=CN1CCC(O)(Cl)CC1 + hydrogen chloride (Cl)", "type": "chlorination of a saturated carbon", "heat_of_reaction_kj_per_mol": -150, "delta_g_kj_per_mol": -146}